Enthalpies of isomers, computed (isolated molecules, 298.15 K):

**C9H14N2O2Si (±3 kJ/mol)**

| isomer | enthalpy above the lowest of these (kJ/mol) |
| --- | --- |
| C[Si](C)(C)N(C(=O)O)c1ccncc1 | 0.0 |
| C[Si](C)(C)[C@H]1C(=O)NC(=O)[C@@H]1CC#N | 40.5 |
| C=Cc1[nH]cnc1[Si](C)(C)CC(=O)O | 104.5 |
| N[C@H]([SiH3])C(=O)NCOc1ccccc1 | 267.8 |
| COC[Si](C)(C)C#Cc1nc(C)no1 | 445.4 |

**C9H17NO (±2 kJ/mol)**

| isomer | enthalpy above the lowest of these (kJ/mol) |
| --- | --- |
| CC(C)[C@]12CCN[C@H]1OCC2 | 0.0 |
| C[C@]12CCNC[C@H]1COCC2 | 13.5 |
| CCO[C@H]1CC[C@@H]2CCN[C@@H]21 | 26.3 |
| CCO[C@H]1CC[C@H]2NCC[C@H]21 | 28.3 |
| CN(C)[C@]12CCC[C@H]1CCO2 | 30.3 |
| C[C@H](C/C=N/O)C1CCCC1 | 125.2 |

**C16H22N2O (±1.2 kJ/mol)**

| isomer | enthalpy above the lowest of these (kJ/mol) |
| --- | --- |
| O=C(c1ccncn1)[C@H]1CCCC[C@@H]2CCCC[C@H]21 | 0.0 |
| O=C(c1ccncn1)[C@H]1CCCC[C@H]2CCCC[C@H]21 | 6.5 |
| O=C(c1ccncn1)[C@H]1CCCC[C@@H]2CCCC[C@@H]21 | 9.1 |
| O=C(c1ccncn1)[C@H]1CCCC[C@H]2CCCC[C@@H]21 | 17.1 |

**C7H14O2 (±0.8 kJ/mol)**

| isomer | enthalpy above the lowest of these (kJ/mol) |
| --- | --- |
| CC[C@H]1C[C@@H](CO)CO1 | 0.0 |
| CC[C@H]1C[C@H](CO)CO1 | 1.6 |

**C9H9N3 (±0.9 kJ/mol)**

| isomer | enthalpy above the lowest of these (kJ/mol) |
| --- | --- |
| N#C[C@H]1N[C@H]1c1ccc(N)cc1 | 0.0 |
| N#C[C@H]1N[C@@H]1c1ccc(N)cc1 | 4.8 |

**C9H12O2 (±0.9 kJ/mol)**

| isomer | enthalpy above the lowest of these (kJ/mol) |
| --- | --- |
| CCC/C(O)=C/c1ccco1 | 0.0 |
| CCC/C(O)=C\c1ccco1 | 20.0 |